# Molecules in contact (calculated, gas phase, best geometry found, against the relaxed molecules far apart, from a machine-learned potential, ±0.4 kJ/mol)

pair                        energy gained on contact (kJ/mol)  closest contact
SCC1CC1 with CC=O           17.1                               H···H 2.47 Å
N#C[C@@H](Br)CS with C1CO1  25.9                               H···O 2.35 Å